**Effects of one substituent, calculated (gas phase, 298.15 K, from a machine-learned potential, ±0.6 kcal/mol)**

Bond dissociation enthalpy:

substituent: molecule; product; bond dissociation enthalpy (kcal/mol)
acetoxy: CC(=O)OCCc1cccc(O)c1; CC(=O)OCCc1cc[c]c(O)c1 + [H]; 113.7
fluoro: Oc1cccc(CCF)c1; Oc1[c]ccc(CCF)c1 + [H]; 113.6
amino: NCCc1cccc(O)c1; NCCc1cc[c]c(O)c1 + [H]; 113.6
methyl: CCCc1cccc(O)c1; CCCc1cc[c]c(O)c1 + [H]; 113.5
cyclopropyl: Oc1cccc(CCC2CC2)c1; Oc1[c]ccc(CCC2CC2)c1 + [H]; 113.5
formyl: O=CCCc1cccc(O)c1; O=CCCc1cc[c]c(O)c1 + [H]; 113.9
hydroxy: OCCc1cccc(O)c1; OCCc1cc[c]c(O)c1 + [H]; 113.6
carbamoyl: NC(=O)CCc1cccc(O)c1; NC(=O)CCc1cc[c]c(O)c1 + [H]; 114.0

isopropyl: CSc1cccc(OCC(C)C)c1; CSc1cccc(O[CH]C(C)C)c1 + [H]; 96.8
aminomethyl: CSc1cccc(OCCN)c1; CSc1cccc(O[CH]CN)c1 + [H]; 95.6
trifluoromethyl: CSc1cccc(OCC(F)(F)F)c1; CSc1cccc(O[CH]C(F)(F)F)c1 + [H]; 97.2
hydroxymethyl: CSc1cccc(OCCO)c1; CSc1cccc(O[CH]CO)c1 + [H]; 97.9
methyl: CCOc1cccc(SC)c1; C[CH]Oc1cccc(SC)c1 + [H]; 96.2
acetamido: CSc1cccc(OCNC(C)=O)c1; CSc1cccc(O[CH]NC(C)=O)c1 + [H]; 96.9
nitro: CSc1cccc(OC[N+](=O)[O-])c1; CSc1cccc(O[CH][N+](=O)[O-])c1 + [H]; 95.3
bromo: CSc1cccc(OCBr)c1; CSc1cccc(O[CH]Br)c1 + [H]; 97.3

Deprotonation enthalpy:

substituent: molecule; product; deprotonation enthalpy (kcal/mol)
hydroxy: O=C(CCc1ccccc1)Nc1cccc(O)c1; O=C([CH-]Cc1ccccc1)Nc1cccc(O)c1; 360.6
methyl: Cc1cccc(NC(=O)CCc2ccccc2)c1; Cc1cccc(NC(=O)[CH-]Cc2ccccc2)c1; 363.1
amino: Nc1cccc(NC(=O)CCc2ccccc2)c1; Nc1cccc(NC(=O)[CH-]Cc2ccccc2)c1; 363.3
fluoro: O=C(CCc1ccccc1)Nc1cccc(F)c1; O=C([CH-]Cc1ccccc1)Nc1cccc(F)c1; 359.8
H: O=C(CCc1ccccc1)Nc1ccccc1; O=C([CH-]Cc1ccccc1)Nc1ccccc1; 362.7
chloro: O=C(CCc1ccccc1)Nc1cccc(Cl)c1; O=C([CH-]Cc1ccccc1)Nc1cccc(Cl)c1; 359.0
bromo: O=C(CCc1ccccc1)Nc1cccc(Br)c1; O=C([CH-]Cc1ccccc1)Nc1cccc(Br)c1; 358.8
mercapto: O=C(CCc1ccccc1)Nc1cccc(S)c1; O=C([CH-]Cc1ccccc1)Nc1cccc(S)c1; 359.6